Boat cut from silicon, H26Si18, heated, 1.5 ps at each temperature, computed:

temperature (K),bonds left from before heating,pieces,outcome
300,100%,1,holds its shape
700,100%,1,holds its shape
1100,100%,1,holds its shape
1600,100%,1,holds its shape
2200,100%,1,holds its shape

Relaxed (Å):
Si (-5.13, -0.23, -0.01); Si (-3.87, -1.43, -1.57); Si (-3.44, 0.68, 1.33); Si (-2.53, -2.63, -0.09); Si (-2.60, 0.09, -2.84); Si (-2.70, 2.55, 0.14); Si (-1.68, -0.89, 1.22); Si (-1.36, 1.51, -1.47); Si (-0.04, 0.16, -0.09); Si (1.25, -1.33, -1.33); Si (1.31, 1.51, 1.26); Si (2.48, -2.66, 0.13); Si (2.63, -0.06, -2.72); Si (2.57, 0.15, 2.68); Si (2.71, 2.76, -0.13); Si (3.88, -1.30, 1.41); Si (4.00, 1.30, -1.41); Si (5.27, -0.05, 0.01); H (-5.98, 0.82, -0.61); H (-5.99, -1.16, 0.75); H (-4.68, -2.28, -2.46); H (-3.88, 0.98, 2.71); H (-1.46, -3.44, -0.72); H (-3.40, -3.54, 0.71); H (-1.67, -0.66, -3.72); H (-3.52, 0.87, -3.70); H (-1.87, 3.45, 0.96); H (-3.83, 3.32, -0.43); H (-1.16, -1.30, 2.54); H (-0.55, 2.45, -2.28); H (0.34, -2.16, -2.16); H (0.43, 2.41, 2.05); H (3.29, -3.65, -0.62); H (1.55, -3.39, 1.02); H (3.47, -0.94, -3.57); H (1.78, 0.77, -3.61); H (3.44, 0.99, 3.54); H (1.65, -0.63, 3.55); H (3.60, 3.63, 0.67); H (1.89, 3.61, -1.02); H (4.71, -2.14, 2.31); H (4.91, 2.08, -2.29); H (6.16, 0.80, 0.83); H (6.12, -0.97, -0.80)

* * *

Fish cut from lithium fluoride, Li15F15, heated, 1.5 ps at each temperature:

temperature (K),bonds left from before heating,pieces,outcome
300,98%,1,bends but holds
700,84%,1,rearranges
1100,62%,1,loses its order
1600,30%,1,loses its order and draws into a ball
2200,10%,1,loses its order

* * *

Horse cut from germanium, Ge69H80, heated, 1.5 ps at each temperature:

temperature (K)  bonds left from before heating  pieces  outcome
300              100%                            1       holds its shape
700              100%                            1       holds its shape
1100             100%                            1       holds its shape
1600             100%                            1       holds its shape
2200             100%                            1       holds its shape

* * *

Rocket cut from lithium fluoride, Li16F16:

Root-mean-square spreads of the atoms along three axes (Å): as cut 3.8 × 1.8 × 1.5, relaxed 4.0 × 1.5 × 1.1

Energy released: 13.5 eV, ±2%

* * *

Snake cut from germanium, Ge11H20, heated, 1.5 ps at each temperature:

{"temperature (K)": "300", "bonds left from before heating": "100%", "pieces": "1", "outcome": "holds its shape"}
{"temperature (K)": "700", "bonds left from before heating": "100%", "pieces": "1", "outcome": "holds its shape"}
{"temperature (K)": "1100", "bonds left from before heating": "100%", "pieces": "1", "outcome": "holds its shape"}
{"temperature (K)": "1600", "bonds left from before heating": "100%", "pieces": "1", "outcome": "bends but holds"}
{"temperature (K)": "2200", "bonds left from before heating": "94%", "pieces": "1", "outcome": "holds its shape"}

* * *

Table cut from copper, Cu58:

Root-mean-square spreads of the atoms along three axes (Å): as cut 3.5 × 3.4 × 2.8, relaxed 2.8 × 2.4 × 2.0

Energy released: 31.7 eV, error not measured